## Bonds broken and formed, calculated (gas phase, 298.15 K, bond dissociation enthalpies in kJ/mol, machine-learned potential, ±2 kJ/mol)

Nc1ccc(O)[nH]1 + ClCl -> Nc1[nH]c(O)cc1Cl + Cl: ΔH -119 kJ/mol
  broken: C-H in Nc1ccc(O)[nH]1 499, Cl-Cl in ClCl 242
  formed: C-Cl in Nc1[nH]c(O)cc1Cl 429, H-Cl in Cl 431